Computed bond dissociation enthalpies (isolated molecules, 298.15 K, from a machine-learned potential, ±2 kJ/mol)

O=CCSCC(=O)O

bond  radicals formed                         bond dissociation enthalpy (kJ/mol)
O-H   [O]C(=O)CSCC=O + hydrogen atom, [H]     457.5
C-O   O=[C]CSCC=O + hydroxyl radical, [OH]    452.4
C-H   O=[C]CSCC(=O)O + hydrogen atom, [H]     377.2
C-H   O=CCS[CH]C(=O)O + hydrogen atom, [H]    364.2
C-H   O=C[CH]SCC(=O)O + hydrogen atom, [H]    353.5
C-C   [CH2]SCC=O + O=[C]O                     353.1
C-C   formyl radical, [CH]=O + [CH2]SCC(=O)O  321.6
C-S   O=CC[S] + [CH2]C(=O)O                   291.1
C-S   [CH2]C=O + O=C(O)C[S]                   285.8

N#CC=CC=N

bond  radicals formed                   bond dissociation enthalpy (kJ/mol)
C-C   [C]#N + [CH]=CC=N                 551.6
C-H   N#CC=[C]C=N + hydrogen atom, [H]  457.7
C-H   N#C[C]=CC=N + hydrogen atom, [H]  449.5
C-C   [CH]=CC#N + [CH]=N                440.2
N-H   [N]=CC=CC#N + hydrogen atom, [H]  385.3
C-H   N#CC=C[C]=N + hydrogen atom, [H]  377.6

NN1CCOC(Cc2ccccc2)C1

bond  radicals formed                                bond dissociation enthalpy (kJ/mol)
C-H   NN1CCOC(Cc2cc[c]cc2)C1 + hydrogen atom, [H]    472.3
C-H   NN1CCOC(Cc2c[c]ccc2)C1 + hydrogen atom, [H]    470.8
C-H   NN1CCOC(Cc2[c]cccc2)C1 + hydrogen atom, [H]    470.7
C-C   [CH2]C1CN(N)CCO1 + phenyl radical, [c]1ccccc1  435.9
C-H   NN1C[CH]OC(Cc2ccccc2)C1 + hydrogen atom, [H]   408.8
C-H   NN1CCO[C](Cc2ccccc2)C1 + hydrogen atom, [H]    401.6
C-H   NN1[CH]COC(Cc2ccccc2)C1 + hydrogen atom, [H]   393.4
C-H   NN1[CH]C(Cc2ccccc2)OCC1 + hydrogen atom, [H]   392.4
C-H   NN1CCOC([CH]c2ccccc2)C1 + hydrogen atom, [H]   387.8
N-H   [NH]N1CCOC(Cc2ccccc2)C1 + hydrogen atom, [H]   342.3
C-C   NN1C[CH]OCC1 + benzyl radical, [CH2]c1ccccc1   323.9
N-N   amino radical, [NH2] + c1ccc(CC2C[N]CCO2)cc1   268.3

OCC(O)Cc1ccc(Cl)cc1

bond  radicals formed                                  bond dissociation enthalpy (kJ/mol)
C-H   OCC(O)Cc1c[c]c(Cl)cc1 + hydrogen atom, [H]       478.4
C-H   OCC(O)Cc1[c]cc(Cl)cc1 + hydrogen atom, [H]       471.9
O-H   [O]C(CO)Cc1ccc(Cl)cc1 + hydrogen atom, [H]       446.6
O-H   [O]CC(O)Cc1ccc(Cl)cc1 + hydrogen atom, [H]       443.5
C-C   [CH2]C(O)CO + Clc1cc[c]cc1                       438.0
C-O   OC[CH]Cc1ccc(Cl)cc1 + hydroxyl radical, [OH]     410.1
C-Cl  OCC(O)Cc1cc[c]cc1 + chlorine atom, [Cl]          405.4
C-O   hydroxyl radical, [OH] + [CH2]C(O)Cc1ccc(Cl)cc1  403.4
C-H   O[CH]C(O)Cc1ccc(Cl)cc1 + hydrogen atom, [H]      397.9
C-H   OC[C](O)Cc1ccc(Cl)cc1 + hydrogen atom, [H]       394.5
C-H   OCC(O)[CH]c1ccc(Cl)cc1 + hydrogen atom, [H]      375.2
C-C   [CH2]O + O[CH]Cc1ccc(Cl)cc1                      358.6
C-C   O[CH]CO + [CH2]c1ccc(Cl)cc1                      312.9

C=CCC=NCC(F)(F)F

bond  radicals formed                            bond dissociation enthalpy (kJ/mol)
C-F   C=CCC=NC[C](F)F + fluorine atom, [F]       533.7
C-H   [CH]=CCC=NCC(F)(F)F + hydrogen atom, [H]   468.1
C-H   C=[C]CC=NCC(F)(F)F + hydrogen atom, [H]    454.9
C-H   C=CC[C]=NCC(F)(F)F + hydrogen atom, [H]    411.8
C-H   C=CCC=N[CH]C(F)(F)F + hydrogen atom, [H]   379.0
C-C   vinyl radical, [CH]=C + [CH2]C=NCC(F)(F)F  374.6
C-C   [CH2]N=CCC=C + F[C](F)F                    367.1
C-H   C=C[CH]C=NCC(F)(F)F + hydrogen atom, [H]   324.8
C-C   allyl radical, [CH2]C=C + [CH]=NCC(F)(F)F  321.1
C-N   C=CCC=[N] + [CH2]C(F)(F)F                  319.3

O=C(O)c1ccc2ccc(C3CC3)nc2c1

bond  radicals formed                                      bond dissociation enthalpy (kJ/mol)
C-H   O=C(O)c1[c]c2nc(C3CC3)ccc2cc1 + hydrogen atom, [H]   484.9
C-H   O=C(O)c1[c]cc2ccc(C3CC3)nc2c1 + hydrogen atom, [H]   479.8
C-H   O=C(O)c1c[c]c2ccc(C3CC3)nc2c1 + hydrogen atom, [H]   473.0
C-H   O=C(O)c1ccc2c[c]c(C3CC3)nc2c1 + hydrogen atom, [H]   472.7
C-H   O=C(O)c1ccc2[c]cc(C3CC3)nc2c1 + hydrogen atom, [H]   470.7
C-C   O=C(O)c1ccc2cc[c]nc2c1 + [CH]1CC1                    462.6
C-H   O=C(O)c1ccc2ccc(C3[CH]C3)nc2c1 + hydrogen atom, [H]  460.1
O-H   [O]C(=O)c1ccc2ccc(C3CC3)nc2c1 + hydrogen atom, [H]   458.4
C-O   O=[C]c1ccc2ccc(C3CC3)nc2c1 + hydroxyl radical, [OH]  457.6
C-C   O=[C]O + [c]1ccc2ccc(C3CC3)nc2c1                     446.4
C-H   O=C(O)c1ccc2ccc([C]3CC3)nc2c1 + hydrogen atom, [H]   421.9

CNC12CCCC1(S(N)(=O)=O)CC2

bond  radicals formed                                      bond dissociation enthalpy (kJ/mol)
N-H   CNC12CCCC1(S([NH])(=O)=O)CC2 + hydrogen atom, [H]    454.6
C-H   CNC12[CH]CC1(S(N)(=O)=O)CCC2 + hydrogen atom, [H]    418.7
C-H   CNC12[CH]CCC1(S(N)(=O)=O)CC2 + hydrogen atom, [H]    416.8
C-H   CNC12C[CH]CC1(S(N)(=O)=O)CC2 + hydrogen atom, [H]    415.9
C-H   CNC12C[CH]C1(S(N)(=O)=O)CCC2 + hydrogen atom, [H]    415.1
C-H   CNC12CC[CH]C1(S(N)(=O)=O)CC2 + hydrogen atom, [H]    411.4
N-H   C[N]C12CCCC1(S(N)(=O)=O)CC2 + hydrogen atom, [H]     401.2
C-H   [CH2]NC12CCCC1(S(N)(=O)=O)CC2 + hydrogen atom, [H]   393.3
C-N   C[NH] + NS(=O)(=O)C12CCC[C]1CC2                      381.6
C-S   CNC12CCC[C]1CC2 + N[S](=O)=O                         355.7
C-N   methyl radical, [CH3] + [NH]C12CCCC1(S(N)(=O)=O)CC2  346.1
N-S   CNC12CCCC1([S](=O)=O)CC2 + amino radical, [NH2]      332.1

CC(C)C(O)Cl

bond  radicals formed                       bond dissociation enthalpy (kJ/mol)
O-H   CC(C)C([O])Cl + hydrogen atom, [H]    441.9
C-H   [CH2]C(C)C(O)Cl + hydrogen atom, [H]  428.0
C-O   CC(C)[CH]Cl + hydroxyl radical, [OH]  404.1
C-H   C[C](C)C(O)Cl + hydrogen atom, [H]    398.8
C-H   CC(C)[C](O)Cl + hydrogen atom, [H]    396.7
C-C   methyl radical, [CH3] + C[CH]C(O)Cl   368.0
C-C   isopropyl radical, C[CH]C + O[CH]Cl   364.2
C-Cl  CC(C)[CH]O + chlorine atom, [Cl]      355.6